Heats of reaction, computed (isolated molecules, 298.15 K, ±3 kJ/mol):

reaction,type,ΔH (kJ/mol),Gibbs energy of reaction (kJ/mol),log10 K
FCCCCCCc1ccccc1 + chlorine (ClCl) ⇌ FCCCCCCc1cccc(Cl)c1 + hydrogen chloride (Cl),chlorination of the aromatic ring,-124.3,-124.2,21.8
FCCCCCCc1ccccc1 + nitric acid (O[N+](=O)[O-]) ⇌ O=[N+]([O-])c1ccccc1CCCCCCF + water (O),nitration of the aromatic ring with nitric acid,-118.1,-113.5,19.9
FCCCCCCc1ccccc1 + chlorine (ClCl) ⇌ FCCCCCCc1ccccc1Cl + hydrogen chloride (Cl),chlorination of the aromatic ring,-124.5,-122.7,21.5
FCCCCCCc1ccccc1 + nitric acid (O[N+](=O)[O-]) ⇌ O=[N+]([O-])c1ccc(CCCCCCF)cc1 + water (O),nitration of the aromatic ring with nitric acid,-127.6,-124.3,21.8
CCc1coc(Cc2ccccc2)n1 + chlorine (ClCl) ⇌ CCc1coc(Cc2ccc(Cl)cc2)n1 + hydrogen chloride (Cl),chlorination of the aromatic ring,-122.9,-120.1,21.0
CCc1coc(Cc2ccccc2)n1 + chlorine (ClCl) ⇌ CCc1coc(C(Cl)c2ccccc2)n1 + hydrogen chloride (Cl),chlorination of a saturated carbon,-107.9,-105.0,18.4
CCc1coc(Cc2ccccc2)n1 + methane (C) ⇌ CCc1coc(C)n1 + toluene (Cc1ccccc1),exchange of groups with methane,7.2,-7.4,1.3
CCc1coc(Cc2ccccc2)n1 + nitric acid (O[N+](=O)[O-]) ⇌ CCc1coc(Cc2ccccc2[N+](=O)[O-])n1 + water (O),nitration of the aromatic ring with nitric acid,-116.1,-108.6,19.0
CC1CC(C)N(C(=O)Nc2[nH]nc(N(C)C)c2Br)C1S(N)(=O)=O + hydrogen chloride (Cl) ⇌ CC1CC(C)N(C(=O)Nc2[nH]nc(N(C)C)c2Cl)C1S(N)(=O)=O + hydrogen bromide (Br),exchange of bromine for chlorine,5.9,5.1,-0.9
CC1CC(C)N(C(=O)Nc2[nH]nc(N(C)C)c2Br)C1S(N)(=O)=O + water (O) ⇌ CC1CC(C)N(C(=O)O)C1S(N)(=O)=O + CN(C)c1n[nH]c(N)c1Br,hydrolysis of the C(=O)-N bond,28.0,12.5,-2.2
CC1CC(C)N(C(=O)Nc2[nH]nc(N(C)C)c2Br)C1S(N)(=O)=O + chlorine (ClCl) ⇌ CC1CC(C)(Cl)C(S(N)(=O)=O)N1C(=O)Nc1[nH]nc(N(C)C)c1Br + hydrogen chloride (Cl),chlorination of a saturated carbon,-127.0,-121.4,21.3
CC1CC(C)N(C(=O)Nc2[nH]nc(N(C)C)c2Br)C1S(N)(=O)=O + chlorine (ClCl) ⇌ CC1CC(C)(Cl)N(C(=O)Nc2[nH]nc(N(C)C)c2Br)C1S(N)(=O)=O + hydrogen chloride (Cl),chlorination of a saturated carbon,-122.0,-116.9,20.5
CNC(=O)CNC(C)=O + water (O) ⇌ CC(=O)NCC(=O)O + methylamine (CN),hydrolysis of the C(=O)-N bond,34.6,29.8,-5.2
CNC(=O)CNC(C)=O + chlorine (ClCl) ⇌ CNC(=O)C(Cl)NC(C)=O + hydrogen chloride (Cl),chlorination of a saturated carbon,-108.4,-104.7,18.4
CNC(=O)CNC(C)=O + methane (C) ⇌ CCNC(C)=O + CNC=O,exchange of groups with methane,42.4,30.3,-5.3
CNC(=O)CNC(C)=O + water (O) ⇌ acetic acid (CC(=O)O) + CNC(=O)CN,hydrolysis of the C(=O)-N bond,23.9,17.1,-3.0
COC(=O)C=C=CC[SiH3] + bromine (BrBr) ⇌ COC(=O)C(Br)C(Br)=CC[SiH3],addition of bromine to the C=C bond,-142.3,-92.1,16.1
COC(=O)C=C=CC[SiH3] + hydrogen bromide (Br) ⇌ COC(=O)C(Br)C=CC[SiH3],addition of hydrogen bromide to the C=C bond,-102.4,-56.7,9.9
COC(=O)C=C=CC[SiH3] + hydrogen bromide (Br) ⇌ COC(=O)C=CC(Br)C[SiH3],addition of hydrogen bromide to the C=C bond,-115.1,-68.9,12.1
COC(=O)C=C=CC[SiH3] + bromine (BrBr) ⇌ COC(=O)C=C(Br)C(Br)C[SiH3],addition of bromine to the C=C bond,-156.3,-105.1,18.4
COC(=O)c1cocc1C(F)(F)F + methane (C) ⇌ methyl formate (COC=O) + Cc1cocc1C(F)(F)F,exchange of groups with methane,27.0,16.2,-2.8
COC(=O)c1cocc1C(F)(F)F + water (O) ⇌ methanol (CO) + O=C(O)c1cocc1C(F)(F)F,hydrolysis of the C(=O)-O bond,22.7,17.5,-3.1
COC(=O)c1cocc1C(F)(F)F + methane (C) ⇌ COC(=O)c1cocc1C + fluoroform (FC(F)F),exchange of groups with methane,7.1,-1.8,0.3
COC(=O)c1cocc1C(F)(F)F + chlorine (ClCl) ⇌ COC(=O)c1coc(Cl)c1C(F)(F)F + hydrogen chloride (Cl),chlorination of the aromatic ring,-97.9,-95.3,16.7
O=C(NCC(O)OC(F)(F)F)c1nccn1COCO + water (O) ⇌ NCC(O)OC(F)(F)F + O=C(O)c1nccn1COCO,hydrolysis of the C(=O)-N bond,31.4,22.0,-3.9
O=C(NCC(O)OC(F)(F)F)c1nccn1COCO ⇌ O=C(NC=COC(F)(F)F)c1nccn1COCO + water (O),loss of water,79.8,27.7,-4.9
O=C(NCC(O)OC(F)(F)F)c1nccn1COCO ⇌ O=COCn1ccnc1C(=O)NCC(O)OC(F)(F)F + hydrogen ([H][H]),loss of hydrogen from the alcohol,29.1,-11.1,1.9
O=C(NCC(O)OC(F)(F)F)c1nccn1COCO + chlorine (ClCl) ⇌ O=C(NCC(O)OC(F)(F)F)c1ncc(Cl)n1COCO + hydrogen chloride (Cl),chlorination of the aromatic ring,-116.0,-111.8,19.6